Enthalpies of isomers (computed, gas phase, 298.15 K)

C8H21OPSi (±0.5 kcal/mol)

isomer: relative enthalpy (kcal/mol)
- CP(C)[C@H](CO)C[Si](C)(C)C: 0.4
- CP(C)C[C@H](CO)[Si](C)(C)C: 0.0

C12H20N4O2S (±0.3 kcal/mol)

- NC(=O)[C@H]1CC[C@@]23CCN[C@H]2N(/C=N/O)CS[C@@H]3C1: 21.9
- NC(=O)[C@H]1CC[C@]23CCN[C@H]2N(/C=N/O)CS[C@@H]3C1: 4.0
- NC(=O)[C@H]1CC[C@]23CCN[C@H]2N(/C=N\O)CS[C@H]3C1: 2.9
- NC(=O)[C@H]1CC[C@]23CCN[C@H]2N(/C=N/O)CS[C@H]3C1: 0.0

C19H26OS (±0.3 kcal/mol)

- O=C(C[C@H]1CCC[C@H]2CSCCC[C@H]2C1)c1ccccc1: 4.5
- O=C(C[C@H]1CCC[C@@H]2CSCCC[C@@H]2C1)c1ccccc1: 1.6
- O=C(C[C@H]1CCC[C@@H]2CSCCC[C@H]2C1)c1ccccc1: 0.7
- O=C(C[C@H]1CCC[C@H]2CSCCC[C@@H]2C1)c1ccccc1: 0.0

C15H18O (±0.3 kcal/mol)

- CC(=O)C/C(=C/c1ccc(C)cc1)C1CC1: 0.8
- CC(=O)C/C(=C\c1ccc(C)cc1)C1CC1: 0.0

C9H13NO (±0.2 kcal/mol)

- C#CC[C@H](C=C)N/C=C/OC: 1.4
- C#CC[C@H](C=C)N/C=C\OC: 0.0

C10H10N2S (±0.6 kcal/mol)

- Sc1nc2ccc(C3CC3)cc2[nH]1: 7.9
- C=Cc1nc2ccc(SC)cc2[nH]1: 0.0